Calculated reaction thermochemistry (gas phase, 298.15 K, machine-learned potential, ±0.7 kcal/mol)

reaction: type | ΔH (kcal/mol) | ΔG (kcal/mol)
CN(C)CC=Cc1cccc(N(C)C)c1 + chlorine, ClCl ⇌ CN(CCl)CC=Cc1cccc(N(C)C)c1 + hydrogen chloride, Cl: chlorination of a saturated carbon | -35.2 | -34.2
CN(C)CC=Cc1cccc(N(C)C)c1 + nitric acid, O[N+](=O)[O-] ⇌ CN(C)CC=Cc1cc(N(C)C)ccc1[N+](=O)[O-] + water, O: nitration of the aromatic ring with nitric acid | -29.8 | -28.3
CC1(CO)COCSC1 + chlorine, ClCl ⇌ OCC1(CCl)COCSC1 + hydrogen chloride, Cl: chlorination of a saturated carbon | -27.7 | -27.1
CC1(CO)COCSC1 ⇌ CC1(C=O)COCSC1 + hydrogen, [H][H]: loss of hydrogen from the alcohol | 19.0 | 10.1
NC(=O)C1CCc2nocc2C1 + nitric acid, O[N+](=O)[O-] ⇌ NC(=O)C1CCc2noc([N+](=O)[O-])c2C1 + water, O: nitration of the aromatic ring with nitric acid | -23.2 | -21.7
NC(=O)C1CCc2nocc2C1 + chlorine, ClCl ⇌ NC(=O)C1CCc2nocc2C1Cl + hydrogen chloride, Cl: chlorination of a saturated carbon | -29.9 | -28.8
CS(=O)(=O)CN=C=N + chlorine, ClCl ⇌ N=C=NCS(=O)(=O)CCl + hydrogen chloride, Cl: chlorination of a saturated carbon | -22.5 | -21.8
CS(=O)(=O)CN=C=N + chlorine, ClCl ⇌ CS(=O)(=O)C(Cl)N=C=N + hydrogen chloride, Cl: chlorination of a saturated carbon | -24.8 | -24.2
N#Cc1cc(C=O)no1 + hydrogen cyanide, C#N ⇌ N#Cc1cc(C(O)C#N)no1: addition of hydrogen cyanide to the carbonyl group | -10.0 | 0.7
N#Cc1cc(C=O)no1 + methane, C ⇌ hydrogen cyanide, C#N + Cc1cc(C=O)no1: exchange of groups with methane | -1.9 | -2.6
COC(=O)CNC(=O)NCS(C)(=O)=O + water, O ⇌ methanol, CO + CS(=O)(=O)CNC(=O)NCC(=O)O: hydrolysis of the C(=O)-O bond | 4.8 | 3.4
COC(=O)CNC(=O)NCS(C)(=O)=O + methane, C ⇌ CCNC(=O)NCS(C)(=O)=O + methyl formate, COC=O: exchange of groups with methane | 8.2 | 5.7